A molecule relaxed and distorted: calculated positions (Å); atoms in the order of the SMILES, hydrogens last

N#CC/C(O)=C\c1ccc(N)cc1:

Relaxed:
23
positions
N 2.419 -1.716 3.055
C 1.327 -1.394 2.858
C -0.047 -0.969 2.577
C -0.727 -1.859 1.579
O -1.151 -3.005 2.188
C -0.939 -1.571 0.291
C -0.453 -0.378 -0.417
C -1.300 0.298 -1.302
C -0.883 1.432 -1.980
C 0.411 1.928 -1.801
N 0.813 3.107 -2.430
C 1.271 1.250 -0.938
C 0.847 0.111 -0.267
H -0.022 0.055 2.209
H -0.612 -0.996 3.507
H -1.510 -3.598 1.523
H -1.538 -2.272 -0.284
H -2.308 -0.067 -1.453
H -1.564 1.944 -2.647
H 1.808 3.197 -2.546
H 0.323 3.311 -3.284
H 2.284 1.606 -0.801
H 1.552 -0.417 0.362

473.5 kJ/mol higher:
23
positions
N 2.317 -1.737 3.058
C 1.335 -1.352 2.883
C -0.056 -0.958 2.563
C -0.719 -1.796 1.599
O -1.145 -3.006 2.147
C -0.934 -1.604 0.341
C -0.409 -0.407 -0.462
C -1.284 0.413 -1.293
C -0.793 1.405 -1.909
C 0.473 2.068 -1.806
N 0.847 3.275 -2.478
C 1.187 1.106 -1.001
C 0.900 0.098 -0.275
H 0.068 -0.010 2.221
H -0.637 -1.026 3.479
H -1.468 -3.649 1.526
H -1.507 -2.179 -0.390
H -2.303 0.105 -1.497
H -1.597 2.004 -2.769
H 1.749 3.185 -2.538
H 0.241 3.283 -3.431
H 2.235 1.604 -0.754
H 1.459 -0.422 0.323